**Conformers of O/N=C/[C@@H]1CCOC[C@@]2(F)CCCC[C@@H]2S1, computed (isolated molecules, atoms numbered as in the SMILES, hydrogens last, ±0.1 kcal/mol)**

conformer: shape | ΔE (kcal/mol)
1: H17-O1-N2-C3 -179°; N2-C3-C4-C5 9°; C8 on C9 equatorial; F10 on C9 axial; S16 on C15 equatorial | 0.00
2: H17-O1-N2-C3 179°; N2-C3-C4-C5 -113° | 0.21
3: H17-O1-N2-C3 -178°; N2-C3-C4-C5 114° | 2.08
4: H17-O1-N2-C3 180°; N2-C3-C4-C5 -122°; C8 on C9 equatorial; F10 on C9 axial; S16 on C15 equatorial | 2.90